Acidities (calculated, isolated molecules, 298.15 K, from a machine-learned potential, ±0.6 kcal/mol):

NC(=O)C1CCC(=O)C(O)C1

{"ion_formed": "[NH-]C(=O)C1CCC(=O)C(O)C1", "atom": "N", "deprotonation_enthalpy_kcal_per_mol": 349.4}
{"ion_formed": "NC(=O)C1C[CH-]C(=O)C(O)C1", "atom": "C", "deprotonation_enthalpy_kcal_per_mol": 351.9}
{"ion_formed": "NC(=O)C1CCC(=O)[C-](O)C1", "atom": "C", "deprotonation_enthalpy_kcal_per_mol": 357.6}
{"ion_formed": "NC(=O)C1CCC(=O)C([O-])C1", "atom": "O", "deprotonation_enthalpy_kcal_per_mol": 359.6}
{"ion_formed": "NC(=O)[C-]1CCC(=O)C(O)C1", "atom": "C", "deprotonation_enthalpy_kcal_per_mol": 362.6}

NC(=O)C1CCC(=O)C([N+](=O)[O-])C1

{"ion_formed": "NC(=O)C1CCC(=O)[C-]([N+](=O)[O-])C1", "atom": "C", "deprotonation_enthalpy_kcal_per_mol": 334.1}
{"ion_formed": "[NH-]C(=O)C1CCC(=O)C([N+](=O)[O-])C1", "atom": "N", "deprotonation_enthalpy_kcal_per_mol": 346.2}
{"ion_formed": "NC(=O)C1C[CH-]C(=O)C([N+](=O)[O-])C1", "atom": "C", "deprotonation_enthalpy_kcal_per_mol": 346.4}
{"ion_formed": "NC(=O)[C-]1CCC(=O)C([N+](=O)[O-])C1", "atom": "C", "deprotonation_enthalpy_kcal_per_mol": 356.0}

NC(=O)C1CCC(=O)C(c2ccccc2)C1

{"ion_formed": "NC(=O)C1CCC(=O)[C-](c2ccccc2)C1", "atom": "C", "deprotonation_enthalpy_kcal_per_mol": 346.3}
{"ion_formed": "[NH-]C(=O)C1CCC(=O)C(c2ccccc2)C1", "atom": "N", "deprotonation_enthalpy_kcal_per_mol": 348.4}
{"ion_formed": "NC(=O)C1C[CH-]C(=O)C(c2ccccc2)C1", "atom": "C", "deprotonation_enthalpy_kcal_per_mol": 358.2}
{"ion_formed": "NC(=O)[C-]1CCC(=O)C(c2ccccc2)C1", "atom": "C", "deprotonation_enthalpy_kcal_per_mol": 363.0}